Computed reaction enthalpies from bond strengths (isolated molecules, 298.15 K, bond dissociation enthalpies in kJ/mol, machine-learned potential, ±2 kJ/mol):

C=CCCN + BrBr (bromine) → Br (hydrogen bromide) + NCCC=CBr: ΔH -46.7 kJ/mol
  broken: H-C in C=CCCN 464.9, Br-Br in BrBr (bromine) 192.5
  formed: H-Br in Br (hydrogen bromide) 364.7, C-Br in NCCC=CBr 339.4

CS(=O)(=O)c1cccc(C(=O)OCC(N)=O)c1 + ClCl (chlorine) → CS(=O)(=O)c1cccc(C(=O)OC(Cl)C(N)=O)c1 + Cl (hydrogen chloride): ΔH -108.7 kJ/mol
  broken: C-H in CS(=O)(=O)c1cccc(C(=O)OCC(N)=O)c1 389.6, Cl-Cl in ClCl (chlorine) 242.0
  formed: C-Cl in CS(=O)(=O)c1cccc(C(=O)OC(Cl)C(N)=O)c1 309.2, H-Cl in Cl (hydrogen chloride) 431.1

C#Cc1ccc(CC)[nH]1 + ClCl (chlorine) → C#Cc1ccc(CCCl)[nH]1 + Cl (hydrogen chloride): ΔH -123.1 kJ/mol
  broken: C-H in C#Cc1ccc(CC)[nH]1 423.3, Cl-Cl in ClCl (chlorine) 242.0
  formed: C-Cl in C#Cc1ccc(CCCl)[nH]1 357.3, H-Cl in Cl (hydrogen chloride) 431.1

CC(=O)CC=CC(=O)CC(C)=O + ClCl (chlorine) → Cl (hydrogen chloride) + CC(=O)CC(=O)C=CCC(=O)CCl: ΔH -107.6 kJ/mol
  broken: H-C in CC(=O)CC=CC(=O)CC(C)=O 402.0, Cl-Cl in ClCl (chlorine) 242.0
  formed: H-Cl in Cl (hydrogen chloride) 431.1, C-Cl in CC(=O)CC(=O)C=CCC(=O)CCl 320.5